**Enthalpies of homolysis of Nc1cc(C(F)(F)F)no1, computed (isolated molecules, 298.15 K, ±0.02 eV)**

bond: radicals formed | enthalpy of homolysis (eV)
C-H: Nc1[c]c(C(F)(F)F)no1 + hydrogen atom ([H]) | 5.343
C-F: Nc1cc([C](F)F)no1 + fluorine atom ([F]) | 5.210
C-N: amino radical ([NH2]) + FC(F)(F)c1c[c]on1 | 4.959
C-C: Nc1c[c]no1 + F[C](F)F | 4.762
N-H: [NH]c1cc(C(F)(F)F)no1 + hydrogen atom ([H]) | 3.843